**Effects of one substituent, computed (isolated molecules, 298.15 K, ±0.5 kcal/mol)**

Bond dissociation enthalpy:

{"substituent": "trifluoromethyl", "molecule": "FC(F)(F)CCCCCC1CC1", "product": "FC(F)(F)CCC[CH]CC1CC1 + [H]", "bond_dissociation_enthalpy_kcal_per_mol": 99.2}
{"substituent": "H", "molecule": "CCCCCC1CC1", "product": "CCC[CH]CC1CC1 + [H]", "bond_dissociation_enthalpy_kcal_per_mol": 99.1}
{"substituent": "acetoxy", "molecule": "CC(=O)OCCCCCC1CC1", "product": "CC(=O)OCCC[CH]CC1CC1 + [H]", "bond_dissociation_enthalpy_kcal_per_mol": 99.1}
{"substituent": "tert-butyl", "molecule": "CC(C)(C)CCCCCC1CC1", "product": "CC(C)(C)CCC[CH]CC1CC1 + [H]", "bond_dissociation_enthalpy_kcal_per_mol": 99.0}
{"substituent": "mercapto", "molecule": "SCCCCCC1CC1", "product": "SCCC[CH]CC1CC1 + [H]", "bond_dissociation_enthalpy_kcal_per_mol": 99.1}

{"substituent": "carboxy", "molecule": "Cc1ccccc1C(=O)O", "product": "Cc1ccc[c]c1C(=O)O + [H]", "bond_dissociation_enthalpy_kcal_per_mol": 113.2}
{"substituent": "amino", "molecule": "Cc1ccccc1N", "product": "Cc1ccc[c]c1N + [H]", "bond_dissociation_enthalpy_kcal_per_mol": 113.0}
{"substituent": "isopropyl", "molecule": "Cc1ccccc1C(C)C", "product": "Cc1ccc[c]c1C(C)C + [H]", "bond_dissociation_enthalpy_kcal_per_mol": 111.5}
{"substituent": "bromo", "molecule": "Cc1ccccc1Br", "product": "Cc1ccc[c]c1Br + [H]", "bond_dissociation_enthalpy_kcal_per_mol": 113.7}
{"substituent": "methylsulfonyl", "molecule": "Cc1ccccc1S(C)(=O)=O", "product": "Cc1ccc[c]c1S(C)(=O)=O + [H]", "bond_dissociation_enthalpy_kcal_per_mol": 113.6}

Oxime formation with NO:

{"substituent": "carbamoyl", "molecule": "NC(=O)c1cccc(C(=O)CCO)c1", "product": "NC(=O)c1cccc(C(CCO)=NO)c1 + O", "reaction_enthalpy_kcal_per_mol": -7.2}
{"substituent": "chloro", "molecule": "O=C(CCO)c1cccc(Cl)c1", "product": "OCCC(=NO)c1cccc(Cl)c1 + O", "reaction_enthalpy_kcal_per_mol": -8.5}
{"substituent": "methyl", "molecule": "Cc1cccc(C(=O)CCO)c1", "product": "Cc1cccc(C(CCO)=NO)c1 + O", "reaction_enthalpy_kcal_per_mol": -7.4}
{"substituent": "acetoxy", "molecule": "CC(=O)Oc1cccc(C(=O)CCO)c1", "product": "CC(=O)Oc1cccc(C(CCO)=NO)c1 + O", "reaction_enthalpy_kcal_per_mol": -7.1}
{"substituent": "ethynyl", "molecule": "C#Cc1cccc(C(=O)CCO)c1", "product": "C#Cc1cccc(C(CCO)=NO)c1 + O", "reaction_enthalpy_kcal_per_mol": -7.2}